# Conformers, calculated (isolated molecules, atoms numbered as in the SMILES, hydrogens last, ±0.1 kcal/mol)

## FC/C=C\c1cccc(Cc2ccccc2)c1

| conformer | shape | energy above the lowest (kcal/mol) |
| --- | --- | --- |
| 1 | F1-C2-C3-C4 -145°; C3-C4-C5-C6 144°; C8-C9-C10-C11 -143°; C9-C10-C11-C12 63° | 0.00 |
| 2 | F1-C2-C3-C4 95°; C3-C4-C5-C6 144°; C8-C9-C10-C11 58°; C9-C10-C11-C12 59° | 0.88 |
| 3 | F1-C2-C3-C4 96°; C3-C4-C5-C6 142°; C8-C9-C10-C11 -49°; C9-C10-C11-C12 107° | 0.90 |
| 4 | F1-C2-C3-C4 95°; C3-C4-C5-C6 -38°; C8-C9-C10-C11 124°; C9-C10-C11-C12 121° | 1.02 |
| 5 | F1-C2-C3-C4 96°; C3-C4-C5-C6 -39°; C8-C9-C10-C11 46°; C9-C10-C11-C12 -117° | 1.09 |

## FC/C=C\c1cccc(F)c1

| conformer | shape | energy above the lowest (kcal/mol) |
| --- | --- | --- |
| 1 | F1-C2-C3-C4 95°; C3-C4-C5-C6 -39° | 0.00 |
| 2 | F1-C2-C3-C4 -94°; C3-C4-C5-C6 -144° | 0.08 |
| 3 | F1-C2-C3-C4 143°; C3-C4-C5-C6 37° | 0.15 |

## FCc1cccc(/C=C/Br)c1

| conformer | shape | energy above the lowest (kcal/mol) |
| --- | --- | --- |
| 1 | F1-C2-C3-C4 -175°; C6-C7-C8-C9 170° | 0.00 |
| 2 | F1-C2-C3-C4 180°; C6-C7-C8-C9 14° | 0.20 |
| 3 | F1-C2-C3-C4 -4°; C6-C7-C8-C9 -13° | 0.22 |
| 4 | F1-C2-C3-C4 6°; C6-C7-C8-C9 -164° | 0.32 |

## FCc1cccc(/C=C\Br)c1

| conformer | shape | energy above the lowest (kcal/mol) |
| --- | --- | --- |
| 1 | F1-C2-C3-C4 2°; C6-C7-C8-C9 150° | 0.00 |
| 2 | F1-C2-C3-C4 171°; C6-C7-C8-C9 31° | 0.10 |

## FCc1cccc(/C=C/[SiH3])c1

| conformer | shape | energy above the lowest (kcal/mol) |
| --- | --- | --- |
| 1 | F1-C2-C3-C4 -178°; C6-C7-C8-C9 178° | 0.00 |
| 2 | F1-C2-C3-C4 -10°; C6-C7-C8-C9 -4° | 0.14 |
| 3 | F1-C2-C3-C4 177°; C6-C7-C8-C9 5° | 0.15 |
| 4 | F1-C2-C3-C4 -11°; C6-C7-C8-C9 175° | 0.20 |

## Fc1ccc(-c2cccc(/C=C/C3CC3)c2)cc1

| conformer | shape | energy above the lowest (kcal/mol) |
| --- | --- | --- |
| 1 | C4-C5-C6-C7 -141°; C9-C10-C11-C12 10°; C11-C12-C13-C14 146° | 0.00 |
| 2 | C4-C5-C6-C7 -140°; C9-C10-C11-C12 11°; C11-C12-C13-C14 18° | 1.22 |
| 3 | C4-C5-C6-C7 -39°; C9-C10-C11-C12 172°; C11-C12-C13-C14 18° | 1.31 |
| 4 | C4-C5-C6-C7 -39°; C9-C10-C11-C12 -172°; C11-C12-C13-C14 -87° | 1.32 |
| 5 | C4-C5-C6-C7 141°; C9-C10-C11-C12 13°; C11-C12-C13-C14 -33° | 1.79 |